## Geometry, calculated (isolated molecules, Å, at the energy minimum)

21
C7H8N2O3S
N -1.516 1.081 -2.189
N 0.643 2.056 1.782
C -1.187 -1.402 -0.627
O 1.534 2.004 -0.604
H -1.851 1.948 -2.569
C 0.620 -0.182 0.381
H -1.177 -3.521 -0.306
C -0.666 -2.588 -0.117
C 1.148 -1.364 0.881
H 1.220 2.659 2.351
H -1.062 0.437 -2.810
H 2.068 -1.324 1.446
C -0.553 -0.187 -0.382
O -1.469 2.002 -0.126
H -0.184 2.487 1.382
C -1.191 1.080 -0.874
O 2.779 0.976 1.272
C 0.500 -2.570 0.635
H -2.103 -1.413 -1.201
S 1.539 1.308 0.644
H 0.909 -3.489 1.028

Structure: NC(=O)c1ccccc1S(N)(=O)=O

53
C17H29N2O3PS
C 0.260 0.187 -0.800
H 0.416 1.084 -3.193
H -1.318 1.924 -4.635
H -0.235 3.966 -2.473
H -1.237 -1.756 1.616
H -3.324 1.154 1.571
C -1.556 1.757 -3.584
H -1.082 1.497 1.420
H 1.900 -5.199 2.680
H 1.365 3.210 -2.452
H -2.370 0.816 -1.360
H 0.024 2.313 -0.690
H 2.775 0.887 1.034
H -0.090 -1.779 3.751
H 2.404 2.389 0.140
H -2.042 0.785 -3.506
H 0.515 3.442 -3.981
N -0.094 0.572 3.012
H 3.858 -1.124 -1.651
P 2.081 0.430 -1.300
H -0.305 -2.932 -0.199
H 3.188 -1.366 -0.020
H 2.323 -1.971 -1.457
S -0.374 -1.180 -1.855
H -2.264 2.390 -0.979
C 2.841 1.393 0.072
C -0.067 -0.236 0.680
O -3.471 -0.960 -0.225
C -1.271 -1.203 0.672
H 0.852 0.295 3.243
H -0.309 1.369 3.597
C 0.384 3.189 -2.929
C 1.767 -3.319 1.490
H -2.269 2.527 -3.285
C -2.697 -0.653 0.656
H -4.150 -0.290 2.149
H -1.949 -2.624 -0.810
C -3.181 0.115 1.862
C -0.150 0.978 1.608
C 1.077 -2.118 1.869
H -2.486 0.065 2.696
H 2.320 -3.487 0.584
C -1.022 -2.164 -0.480
C 2.943 -1.169 -1.060
C 0.524 -2.362 3.093
C 1.577 -4.190 2.508
H 0.663 1.654 1.342
O 1.113 -0.992 1.105
H 3.893 1.518 -0.189
O 0.820 -3.633 3.485
C -0.456 1.500 -1.246
C -0.268 1.820 -2.769
N -1.848 1.484 -0.804

Structure: CC(=O)[C@H]1CS[C@]([C@H](N)C(C)C)(P(C)C)[C@]1(CN)Oc1ccoc1

53
C17H29N2O3PS
C 1.344 1.205 -1.422
H 0.694 3.030 -2.106
C -0.374 -2.115 2.192
P 1.102 -2.060 -1.071
C -0.693 1.761 1.854
C -1.854 3.016 -1.450
O -2.001 2.686 -3.662
H -2.114 -1.299 3.213
C 2.787 -1.688 -1.706
H 2.314 2.863 -2.092
H 0.318 -4.037 2.850
N 1.470 2.652 -1.578
C 0.460 1.729 0.857
C 0.230 -3.487 1.912
H 0.148 0.432 3.350
C -1.669 -2.270 2.986
S 2.056 -0.419 1.268
H 0.045 2.128 3.813
H 0.406 -2.642 -3.275
O -1.010 0.708 -0.901
H -1.434 1.162 3.752
C 1.826 1.387 1.436
H -0.901 -1.774 -2.474
H 1.080 0.700 -2.351
H 0.337 -1.575 2.815
O -1.760 2.228 1.516
H 3.489 -1.583 -0.882
H -0.402 -4.076 1.246
H -1.168 -0.364 1.327
H 2.603 1.903 0.877
H 3.078 -2.565 -2.287
N -1.629 -1.916 0.110
H -1.932 3.450 -0.471
H -1.317 0.725 -3.778
C -0.648 -1.244 0.949
C -1.515 1.542 -3.110
C -0.469 1.325 3.281
H -1.250 -2.758 -0.302
C -1.403 1.690 -1.763
C 0.172 -1.785 -2.641
C -2.197 3.563 -2.640
H -1.472 -2.782 3.928
H -2.402 -2.844 2.422
H 2.313 0.827 -1.107
C 0.316 0.765 -0.357
C 0.614 -0.685 0.158
H 1.218 -3.424 1.462
H 0.501 2.738 0.443
H -2.594 4.521 -2.919
H 2.848 -0.815 -2.352
H 0.458 -0.883 -3.179
H -1.939 -1.297 -0.624
H 1.921 1.651 2.485

Structure: CC(=O)[C@H]1CS[C@]([C@@H](N)C(C)C)(P(C)C)[C@@]1(CN)Oc1ccoc1

53
C17H29N2O3PS
H -0.926 1.239 -2.144
C -1.140 -2.678 -1.412
H -0.028 1.457 1.273
H 4.067 2.350 0.965
H -0.795 -3.142 1.154
H 3.802 -1.491 -1.491
H -2.578 -1.677 -0.282
O -1.719 -2.600 -2.476
O -1.889 0.735 0.143
O -4.362 -0.137 2.519
H 3.131 -1.733 0.121
C -3.339 0.231 3.334
H 2.496 0.548 1.405
C -0.217 -3.836 -1.133
H 2.790 3.367 0.293
H 0.138 -4.222 -2.083
C -2.623 0.414 1.242
N 0.462 2.519 -0.379
H -2.989 -0.765 -2.569
C 0.446 -0.040 -0.113
H -0.721 -0.410 -2.715
H 2.799 2.419 3.058
H 3.327 1.930 -0.570
H -0.521 2.571 -0.599
H -1.295 0.904 3.003
C 3.124 2.339 0.418
H 2.502 1.353 -2.256
C 1.962 0.508 -2.679
H -1.639 -1.765 1.861
C 3.189 -1.036 -0.712
H 2.615 0.030 -3.411
C 2.087 1.540 1.202
N -2.677 0.193 -2.479
C -1.298 0.221 -2.043
P 1.527 -0.809 -1.461
H 1.083 0.865 -3.209
H 0.983 2.478 -1.243
C -2.246 0.583 2.617
H 3.670 -0.117 -0.389
C -3.914 -0.014 1.242
H 1.355 3.185 2.386
H 0.622 -3.557 -0.501
H -0.789 -4.621 -0.631
C -0.956 -2.070 1.073
H -4.611 -0.245 0.458
S 0.629 -1.226 1.299
C -1.485 -1.672 -0.300
C -1.050 -0.212 -0.582
H 1.233 1.614 3.195
H -3.543 0.192 4.388
C 1.856 2.229 2.545
C 0.719 1.380 0.486
H -3.266 0.679 -1.817

Structure: CC(=O)[C@H]1CS[C@@]([C@H](N)C(C)C)(P(C)C)[C@]1(CN)Oc1ccoc1

22
C7H12O3
C 0.535 0.091 0.483
O -0.401 -0.267 -1.654
H 2.025 1.544 1.192
H 1.640 -0.251 -1.330
H 3.283 -0.005 2.614
C -1.463 0.336 1.737
H -0.346 1.017 -3.279
H 0.502 -0.533 -3.498
H -1.310 0.546 2.786
H -3.210 -0.821 1.970
C -2.481 -0.403 1.292
C 2.420 -0.333 2.053
H -1.275 -0.489 -3.462
H 0.834 1.336 -1.235
H -1.976 -0.365 -0.543
C -0.371 -0.052 -3.049
C 0.733 0.269 -1.005
H 2.128 -1.371 2.150
O -2.711 -0.700 -0.004
O -0.590 0.906 0.831
C 1.737 0.501 1.272
H 0.296 -0.958 0.682

Structure: C=C[C@H](COC)O/C=C\O

19
C6H9NO3
C -3.088 0.404 1.792
O 0.667 1.188 -0.089
N 3.916 -0.773 -1.491
H 3.752 -1.009 -2.458
C -1.821 -0.144 1.319
O -0.524 -0.643 -0.676
H -5.078 1.264 2.452
H 2.809 0.969 -1.548
C 2.896 0.053 -0.971
H -2.529 -0.515 -0.689
H -0.990 0.380 1.789
C 0.593 0.079 -0.554
H -1.704 1.047 -0.479
H 4.017 -1.626 -0.962
C -4.148 0.862 2.136
H -1.751 -1.199 1.585
O 1.605 -0.633 -1.033
C -1.711 -0.001 -0.193
H 3.090 0.297 0.069

Structure: C#CCCOC(=O)OCN